Computed electron affinities of radicals (gas phase, 298.15 K, machine-learned potential, ±0.5 kcal/mol)

| radical | anion | electron affinity (kcal/mol) |
| --- | --- | --- |
| [CH2]C(=O)ON1CCC(Br)C1 | [CH2-]C(=O)ON1CCC(Br)C1 | 48.8 |